**Effects of one substituent, calculated (gas phase, 298.15 K, ±2 kJ/mol)**

Bond dissociation enthalpy:

| substituent | molecule | product | bond dissociation enthalpy (kJ/mol) |
| --- | --- | --- | --- |
| vinyl | C=Cc1cccc(C(=O)CC)c1 | C=Cc1cccc(C(=O)[CH]C)c1 + [H] | 383 |
| H | CCC(=O)c1ccccc1 | C[CH]C(=O)c1ccccc1 + [H] | 383 |
| fluoro | CCC(=O)c1cccc(F)c1 | C[CH]C(=O)c1cccc(F)c1 + [H] | 383 |
| carboxy | CCC(=O)c1cccc(C(=O)O)c1 | C[CH]C(=O)c1cccc(C(=O)O)c1 + [H] | 382 |
| chloro | CCC(=O)c1cccc(Cl)c1 | C[CH]C(=O)c1cccc(Cl)c1 + [H] | 383 |

Deprotonation enthalpy:

| substituent | molecule | product | deprotonation enthalpy (kJ/mol) |
| --- | --- | --- | --- |
| cyano | CS(=O)(=O)CNc1cccc(C#N)c1 | CS(=O)(=O)[CH-]Nc1cccc(C#N)c1 | 1469 |
| methyl | Cc1cccc(NCS(C)(=O)=O)c1 | Cc1cccc(N[CH-]S(C)(=O)=O)c1 | 1508 |
| acetyl | CC(=O)c1cccc(NCS(C)(=O)=O)c1 | CC(=O)c1cccc(N[CH-]S(C)(=O)=O)c1 | 1485 |
| nitro | CS(=O)(=O)CNc1cccc([N+](=O)[O-])c1 | CS(=O)(=O)[CH-]Nc1cccc([N+](=O)[O-])c1 | 1468 |
| cyclopropyl | CS(=O)(=O)CNc1cccc(C2CC2)c1 | CS(=O)(=O)[CH-]Nc1cccc(C2CC2)c1 | 1507 |

Hydrogenation of the C#C bond to C=C with [H][H]:

| substituent | molecule | product | reaction enthalpy (kJ/mol) |
| --- | --- | --- | --- |
| methoxymethyl | CCCC#CCOC | CCCC=CCOC | -168 |
| dimethylphosphino | CCCC#CP(C)C | CCCC=CP(C)C | -149 |
| chloromethyl | CCCC#CCCl | CCCC=CCCl | -173 |
| bromo | CCCC#CBr | CCCC=CBr | -198 |
| cyclopropyl | CCCC#CC1CC1 | CCCC=CC1CC1 | -160 |